Isomers of C12H19ClO3S2Si (calculated, gas phase, 298.15 K, ±1.2 kJ/mol):

| isomer | enthalpy above the lowest of these (kJ/mol) |
| --- | --- |
| C=CC[Si@@](C)(CCl)c1ccoc1[C@H](SC)S(C)(=O)=O | 0 |
| C=CC[Si@@](C)(CCl)c1ccoc1[C@@H](SC)S(C)(=O)=O | 12 |